Bond dissociation enthalpies of C=Cc1ccc(SC)cc1 (calculated, isolated molecules, 298.15 K, ±2 kJ/mol):

bond	radicals formed	bond dissociation enthalpy (kJ/mol)
C-S	C=Cc1ccc([S])cc1 + [CH3]	277
C-S	C=Cc1cc[c]cc1 + C[S]	363
C-H	[CH2]Sc1ccc(C=C)cc1 + [H]	393
C-H	C=[C]c1ccc(SC)cc1 + [H]	430
C-H	[CH]=Cc1ccc(SC)cc1 + [H]	464
C-H	C=Cc1c[c]c(SC)cc1 + [H]	470
C-H	C=Cc1[c]cc(SC)cc1 + [H]	472
C-C	[CH]=C + CSc1cc[c]cc1	489